Conformers, calculated (gas phase, atoms numbered as in the SMILES, hydrogens last, machine-learned potential, ±0.004 eV)

CC(C)C[P@@](C)N1CC[C@]2(O)CCOC[C@@H]2C[C@@H]1S:

| conformer | shape | relative energy (eV) |
| --- | --- | --- |
| 1 | C1-C2-C4-P5 61°; C2-C4-P5-C6 158°; C4-P5-N7-C8 132°; C9-C10-O11-H36 54°; C17-C18-S19-H47 39°; C9 on C10 equatorial; O11 on C10 axial; C17 on C16 axial | 0.000 |
| 2 | C1-C2-C4-P5 175°; C2-C4-P5-C6 103°; C4-P5-N7-C8 -61°; C9-C10-O11-H36 59°; C17-C18-S19-H47 158°; C9 on C10 axial; O11 on C10 equatorial; C17 on C16 equatorial | 0.079 |
| 3 | C1-C2-C4-P5 171°; C2-C4-P5-C6 -169°; C4-P5-N7-C8 -60°; C9-C10-O11-H36 -73°; C17-C18-S19-H47 161°; C9 on C10 axial; O11 on C10 equatorial; C17 on C16 equatorial | 0.116 |
| 4 | C1-C2-C4-P5 -67°; C2-C4-P5-C6 157°; C4-P5-N7-C8 109°; C9-C10-O11-H36 56°; C17-C18-S19-H47 47°; C9 on C10 axial; O11 on C10 equatorial; C17 on C16 equatorial | 0.150 |
| 5 | C1-C2-C4-P5 176°; C2-C4-P5-C6 104°; C4-P5-N7-C8 -57°; C9-C10-O11-H36 -74°; C17-C18-S19-H47 163°; C9 on C10 axial; O11 on C10 equatorial; C17 on C16 equatorial | 0.200 |

CC(C)C[P@@](C)N1CC[C@]2(O)CCOC[C@@H]2C[C@H]1S:

| conformer | shape | relative energy (eV) |
| --- | --- | --- |
| 1 | C1-C2-C4-P5 176°; C2-C4-P5-C6 102°; C4-P5-N7-C8 -48°; C9-C10-O11-H36 -61°; C17-C18-S19-H47 50°; C9 on C10 axial; O11 on C10 equatorial; C17 on C16 equatorial | 0.000 |
| 2 | C1-C2-C4-P5 169°; C2-C4-P5-C6 171°; C4-P5-N7-C8 81°; C9-C10-O11-H36 -179°; C17-C18-S19-H47 60°; C9 on C10 axial; O11 on C10 equatorial; C17 on C16 equatorial | 0.162 |
| 3 | C1-C2-C4-P5 170°; C2-C4-P5-C6 -170°; C4-P5-N7-C8 -46°; C9-C10-O11-H36 44°; C17-C18-S19-H47 -166° | 0.169 |
| 4 | C1-C2-C4-P5 64°; C2-C4-P5-C6 74°; C4-P5-N7-C8 -54°; C9-C10-O11-H36 74°; C17-C18-S19-H47 -33°; C9 on C10 axial; O11 on C10 equatorial; C17 on C16 equatorial | 0.208 |
| 5 | C1-C2-C4-P5 -57°; C2-C4-P5-C6 100°; C4-P5-N7-C8 73°; C9-C10-O11-H36 52°; C17-C18-S19-H47 -180°; C9 on C10 axial; O11 on C10 equatorial; C17 on C16 equatorial | 0.225 |

Cn1nc(OCc2nnsn2)c(N)c1NN:

| conformer | shape | relative energy (eV) |
| --- | --- | --- |
| 1 | N3-C4-O5-C6 3°; C4-O5-C6-C7 68°; O5-C6-C7-N8 -152°; C4-C12-N13-H22 63°; C12-C14-N15-N16 -119° | 0.000 |
| 2 | N3-C4-O5-C6 6°; C4-O5-C6-C7 66°; O5-C6-C7-N8 28°; C4-C12-N13-H22 56°; C12-C14-N15-N16 119° | 0.006 |
| 3 | N3-C4-O5-C6 1°; C4-O5-C6-C7 177°; O5-C6-C7-N8 -81°; C4-C12-N13-H22 -64°; C12-C14-N15-N16 118° | 0.021 |
| 4 | N3-C4-O5-C6 5°; C4-O5-C6-C7 70°; O5-C6-C7-N8 -163°; C4-C12-N13-H22 58°; C12-C14-N15-N16 -106° | 0.021 |
| 5 | N3-C4-O5-C6 0°; C4-O5-C6-C7 -180°; O5-C6-C7-N8 91°; C4-C12-N13-H22 -60°; C12-C14-N15-N16 -106° | 0.044 |

CC/C=C/C=C\C=C\S(C)(=O)=O:

| conformer | shape | relative energy (eV) |
| --- | --- | --- |
| 1 | C1-C2-C3-C4 0°; C3-C4-C5-C6 -179°; C5-C6-C7-C8 180°; C7-C8-S9-C10 112° | 0.000 |
| 2 | C1-C2-C3-C4 -121°; C3-C4-C5-C6 180°; C5-C6-C7-C8 180°; C7-C8-S9-C10 -112° | 0.000 |
| 3 | C1-C2-C3-C4 -120°; C3-C4-C5-C6 178°; C5-C6-C7-C8 -179°; C7-C8-S9-C10 -110° | 0.001 |
| 4 | C1-C2-C3-C4 -118°; C3-C4-C5-C6 -179°; C5-C6-C7-C8 -180°; C7-C8-S9-C10 112° | 0.001 |

CC(=O)CC(C)(C)CO:

| conformer | shape | relative energy (eV) |
| --- | --- | --- |
| 1 | C1-C2-C4-C5 108°; C2-C4-C5-C6 -68°; C4-C5-C8-O9 48°; C5-C8-O9-H23 -81°; hydrogen bond O9-H···O3 2.08 Å | 0.000 |
| 2 | C1-C2-C4-C5 108°; C2-C4-C5-C6 -172°; C4-C5-C8-O9 -73°; C5-C8-O9-H23 66°; hydrogen bond O9-H···O3 1.91 Å | 0.055 |
| 3 | C1-C2-C4-C5 159°; C2-C4-C5-C6 -169°; C4-C5-C8-O9 -49°; C5-C8-O9-H23 176° | 0.091 |
| 4 | C1-C2-C4-C5 173°; C2-C4-C5-C6 64°; C4-C5-C8-O9 60°; C5-C8-O9-H23 176° | 0.126 |

FC(F)c1ccc(-c2ccco2)o1:

| conformer | shape | relative energy (eV) |
| --- | --- | --- |
| 1 | F1-C2-C4-C5 -109°; C6-C7-C8-C9 -177° | 0.000 |
| 2 | F1-C2-C4-C5 -18°; C6-C7-C8-C9 -1° | 0.071 |
| 3 | F1-C2-C4-C5 -106°; C6-C7-C8-C9 -17° | 0.074 |
| 4 | F1-C2-C4-C5 59°; C6-C7-C8-C9 0° | 0.096 |